# Geometry, computed (gas phase, Å, at the energy minimum)

35
C15H20
H -3.51 -0.76 1.48
C -3.38 -0.58 0.41
C -2.18 -2.76 0.07
H -3.35 0.50 0.26
H -1.53 -1.31 2.50
H 0.45 2.37 -1.42
H 0.33 -0.58 -2.31
C -1.16 1.03 -2.13
C 1.45 0.15 1.87
H 4.06 0.30 1.22
H -2.27 -3.03 1.12
C 0.21 1.61 -2.16
H -1.28 -3.24 -0.32
H -4.26 -0.98 -0.10
C 2.51 0.86 -0.28
H 2.88 2.51 1.15
H -2.04 -1.05 -1.18
H -1.62 0.74 -3.06
H 2.35 0.45 2.39
C 0.01 0.21 -1.64
C 3.23 2.10 0.21
C 1.36 0.31 0.49
H 2.43 0.77 -1.35
C -2.11 -1.25 -0.11
H -3.04 -3.17 -0.46
H 0.70 1.74 -3.11
C 0.17 -0.06 -0.17
C 0.41 -0.41 2.59
H 4.70 0.58 -0.46
H 3.55 2.82 -0.52
H 0.49 -0.52 3.67
C -0.73 -0.84 1.93
H -1.85 1.40 -1.38
C 3.92 0.77 0.26
C -0.87 -0.69 0.55
SMILES: CC(C)c1cccc(C2CC2)c1C1CC1

30
C11H17NO
H 0.26 2.69 -0.73
C -2.01 -1.67 -1.66
C 1.20 2.19 -0.95
C 2.61 0.14 -0.58
H -1.14 -1.41 -3.59
H -1.47 1.04 3.04
C -1.19 1.04 1.99
H 2.74 -0.02 -1.65
H -2.03 1.40 1.41
C 1.27 0.81 -0.29
C -0.02 -0.38 -2.09
H 2.67 -0.84 -0.09
H 1.14 -0.43 2.26
H -2.83 -2.29 -1.99
C -1.06 -1.18 -2.54
H -0.10 -0.96 3.40
H -0.35 1.73 1.86
C -0.84 -0.55 0.16
H 0.31 -1.97 2.02
C -1.90 -1.36 -0.31
H -2.50 -1.47 1.42
C 0.11 -0.06 -0.73
N -0.89 -0.33 1.58
C 0.18 -0.95 2.35
H 0.71 -0.01 -2.80
H 3.43 0.76 -0.22
O -2.81 -1.83 0.57
H 1.30 2.12 -2.03
H 1.20 0.96 0.78
H 2.01 2.82 -0.58
SMILES: CC(C)c1cccc(O)c1N(C)C

27
C10H13FO2S
H 2.78 -2.00 -1.89
C 1.16 2.09 -0.03
H -0.91 2.60 -0.07
H 1.49 3.11 -0.13
H -2.37 0.09 -1.97
H -3.88 0.31 -1.08
F -0.10 -1.79 0.36
C -2.80 0.84 1.39
O 4.16 -0.91 0.26
H -2.34 0.52 2.33
S 2.87 -1.52 0.41
C 2.61 -2.57 -0.98
H 3.34 -3.37 -0.89
C 0.30 -0.51 0.25
C 2.10 1.07 0.07
C -2.14 0.17 0.19
C -0.66 0.48 0.15
H 3.16 1.26 0.05
C -0.19 1.79 0.01
C -2.82 0.58 -1.11
H -2.76 1.66 -1.26
H -3.86 0.58 1.43
H -2.72 1.92 1.33
H -2.24 -0.91 0.30
C 1.66 -0.24 0.21
O 2.56 -2.26 1.60
H 1.60 -2.98 -0.94
SMILES: CC(C)c1cccc(S(C)(=O)=O)c1F

25
C11H11NO2
H 1.64 1.35 -0.78
C -0.44 -0.56 0.63
H 1.04 1.11 -2.42
C 0.87 1.66 -1.50
C -0.73 -0.05 -0.63
C -1.32 -2.33 -1.31
O -0.06 0.32 1.63
C -1.17 -0.97 -1.59
H 1.01 2.72 -1.71
C -0.58 -1.91 0.94
N -1.72 -0.12 -3.98
H 1.28 2.33 2.66
H -1.13 -3.84 0.20
H -0.34 -2.25 1.94
C 1.53 1.34 3.03
H -1.27 1.71 -1.69
H -0.70 1.99 -0.05
C 1.27 0.33 1.96
O 2.08 -0.38 1.44
C -1.02 -2.79 -0.03
H -1.66 -3.00 -2.08
H 0.89 1.14 3.89
H 2.57 1.30 3.32
C -1.48 -0.50 -2.92
C -0.53 1.40 -0.95
SMILES: CCc1c(C#N)cccc1OC(C)=O

27
C11H11F3O2
C 2.50 -0.85 -0.03
H 2.04 -1.43 -0.83
C -1.39 0.13 -3.96
C -1.39 -0.05 2.34
H 2.52 -1.44 0.88
H -0.92 -0.80 -4.28
H 2.23 1.06 0.94
C 0.30 0.22 0.58
C -2.03 -0.28 0.05
H -3.38 -0.51 1.70
H -0.77 0.97 -4.26
F 0.39 0.40 4.25
F 1.99 -0.26 2.99
H -1.63 -0.04 3.39
H -2.79 -0.45 -0.70
H 1.75 1.03 -0.75
H -2.39 0.22 -4.38
O -1.58 0.13 -2.54
C -0.72 -0.02 -0.36
C 1.73 0.46 0.18
F 1.36 1.80 2.94
H 3.53 -0.63 -0.32
C 0.92 0.54 3.03
C -0.08 0.22 1.94
O 0.63 -0.11 -2.36
C -2.37 -0.30 1.39
C -0.45 -0.01 -1.83
SMILES: CCc1c(C(=O)OC)cccc1C(F)(F)F